Calculated tautomeric equilibria (gas phase, 298.15 K, ±0.5 kcal/mol):

tautomer A: tautomer B, ΔH (A to B) (kcal/mol), ΔG (A to B) (kcal/mol), B at equilibrium (%)
CCC1CCCC(NC(C)=O)N1: C=C(O)NC1CCCC(CC)N1, 23.3, 24.6, <1
CCC1CCCC(NC(C)=O)N1: CCC1CCCC(N=C(C)O)N1, 12.8, 14.2, <1
COc1cocc1NC(C)=O: C=C(O)Nc1cocc1OC, 25.9, 26.1, <1
COc1cocc1NC(C)=O: COc1cocc1N=C(C)O, 12.3, 13.1, <1